# Computed tautomeric equilibria (gas phase, 298.15 K, from a machine-learned potential, ±2 kJ/mol)

tautomer A	tautomer B	ΔH (A to B) (kJ/mol)	ΔG (A to B) (kJ/mol)
C=CC=C(CC)C(=O)C(C)C	C=CC=C(CC)C(O)=C(C)C	44	42
C=CCC(CCC#N)C(C)=O	C=CCC(CCC#N)=C(C)O	43	44
C=CCC(CCC#N)C(C)=O	C=CCC(CCC#N)C(=C)O	47	47